Computed geometry (gas phase, Å, at the energy minimum):

**CNc1cc(C#C/N=C\[C@@H]2CC[C@H](C)CCSC2)cc2c1NCC2, C20H27N3S**

Rotational constants (GHz): 0.340, 0.113, 0.100

51
CNc1cc(C#C/N=C\[C@@H]2CC[C@H](C)CCSC2)cc2c1NCC2 C20H27N3S
C -5.73 2.15 0.28
N -5.23 1.09 1.14
C -4.07 0.41 0.75
C -3.24 0.82 -0.29
C -2.07 0.10 -0.61
C -1.23 0.55 -1.67
C -0.46 0.90 -2.55
N 0.33 1.25 -3.58
C 1.59 1.00 -3.49
C 2.27 0.36 -2.31
C 3.74 0.75 -2.28
C 4.51 0.41 -1.00
C 3.84 0.89 0.30
C 4.86 1.58 1.20
C 3.18 -0.24 1.11
C 2.00 -0.98 0.49
S 2.40 -2.11 -0.88
C 1.98 -1.14 -2.36
C -1.73 -1.06 0.10
C -2.56 -1.46 1.13
C -3.69 -0.73 1.46
N -4.41 -1.31 2.52
C -3.47 -2.24 3.17
C -2.51 -2.66 2.04
H -5.03 2.98 0.28
H -6.67 2.50 0.68
H -5.88 1.82 -0.75
H -5.95 0.44 1.41
H -3.48 1.70 -0.88
H 2.20 1.28 -4.35
H 1.76 0.77 -1.43
H 3.79 1.84 -2.42
H 4.25 0.30 -3.14
H 4.69 -0.66 -0.94
H 5.49 0.89 -1.08
H 3.07 1.63 0.06
H 4.41 1.94 2.12
H 5.31 2.43 0.69
H 5.66 0.89 1.47
H 2.83 0.18 2.05
H 3.96 -0.97 1.36
H 1.57 -1.63 1.26
H 1.20 -0.31 0.18
H 2.54 -1.60 -3.17
H 0.92 -1.29 -2.56
H -0.85 -1.62 -0.17
H -4.80 -0.63 3.15
H -2.91 -1.73 3.96
H -4.00 -3.08 3.61
H -1.52 -2.90 2.41
H -2.90 -3.54 1.52

**CS/C=C\[C@@H](O)c1ccco1, C8H10O2S**

Rotational constants (GHz): 1.650, 0.572, 0.479

21
CS/C=C\[C@@H](O)c1ccco1 C8H10O2S
C -1.24 1.01 3.53
S -0.61 0.15 2.07
C -0.32 1.54 1.04
C -0.38 1.49 -0.29
C -0.79 0.29 -1.08
O -1.28 0.75 -2.33
C 0.35 -0.66 -1.26
C 1.63 -0.72 -0.83
C 2.19 -1.92 -1.37
C 1.20 -2.50 -2.09
O 0.07 -1.75 -2.04
H -2.20 1.48 3.32
H -0.53 1.75 3.88
H -1.37 0.26 4.31
H -0.03 2.45 1.55
H -0.12 2.36 -0.87
H -1.58 -0.24 -0.53
H -1.42 -0.02 -2.89
H 2.11 0.00 -0.20
H 3.19 -2.30 -1.24
H 1.14 -3.40 -2.68

**CSCCCSC, C5H12S2**

Rotational constants (GHz): 4.333, 0.757, 0.725

19
CSCCCSC C5H12S2
C 1.26 1.12 2.77
S 1.39 -0.49 1.98
C -0.22 -0.55 1.16
C -0.38 0.42 -0.00
C 0.57 0.16 -1.16
S 0.36 -1.44 -1.97
C -1.23 -1.16 -2.77
H 2.14 1.23 3.41
H 0.37 1.18 3.39
H 1.26 1.93 2.05
H -0.32 -1.58 0.80
H -0.99 -0.39 1.91
H -0.24 1.44 0.35
H -1.42 0.37 -0.36
H 1.60 0.16 -0.79
H 0.49 0.94 -1.91
H -2.04 -1.09 -2.05
H -1.20 -0.25 -3.38
H -1.41 -2.01 -3.43